## Bonds broken and formed, calculated (gas phase, 298.15 K, bond dissociation enthalpies in kJ/mol, machine-learned potential, ±2 kJ/mol)

CC(C)COC(=O)NCF + BrBr → CBr + CC(Br)COC(=O)NCF
Broken: C-C in CC(C)COC(=O)NCF 372.0, Br-Br in BrBr 192.5
Formed: C-Br in CBr 293.5, C-Br in CC(Br)COC(=O)NCF 290.5
ΔH = 564.5 - 584.0 = -19.5 kJ/mol